## Calculated bond lengths and angles (gas phase, atoms numbered as in the SMILES, hydrogens last)

### CC(=O)Nc1ncc(O)nc1C[C@@H](C)NN

bond     length (Å)
C1-C2    1.501
C2=O3    1.220
C2-N4    1.382
N4-C5    1.398
C5:N6    1.328
N6:C7    1.330
C7:C8    1.389
C8-O9    1.350
C8:N10   1.323
N10:C11  1.334
C11-C12  1.497
C12-C13  1.539
C13-C14  1.516
C13-N15  1.462
N15-N16  1.430
C11:C5   1.410

angle        value (degrees)
C1-C2-O3     121.9
C1-C2-N4     119.7
O3-C2-N4     118.4
C2-N4-C5     129.5
N4-C5-N6     119.7
N4-C5-C11    118.8
N6-C5-C11    121.6
C5-N6-C7     117.7
N6-C7-C8     120.7
C7-C8-O9     119.5
C7-C8-N10    122.1
O9-C8-N10    118.4
C8-N10-C11   117.9
N10-C11-C12  118.3

### CC(=O)Nc1ncc(OCc2ccccc2)s1

bond     length (Å)
C1-C2    1.505
C2=O3    1.217
C2-N4    1.366
N4-C5    1.388
C5:N6    1.294
N6:C7    1.383
C7:C8    1.359
C8-O9    1.351
O9-C10   1.424
C10-C11  1.507
C11:C12  1.392
C12:C13  1.391
C13:C14  1.390
C14:C15  1.392
C15:C16  1.390
C8:S17   1.737
S17:C5   1.732
C16:C11  1.393

angle       value (degrees)
C1-C2-O3    123.2
C1-C2-N4    115.2
O3-C2-N4    121.5
C2-N4-C5    124.8
N4-C5-N6    120.6
N4-C5-S17   122.6
N6-C5-S17   116.8
C5-N6-C7    110.2
N6-C7-C8    114.4
C7-C8-O9    131.9
C7-C8-S17   111.4
O9-C8-S17   116.7
C8-O9-C10   114.8
O9-C10-C11  113.3

### CC(=O)Nc1ncc(S(C)(=O)=O)cc1F

bond     length (Å)
C1-C2    1.497
C2=O3    1.210
C2-N4    1.399
N4-C5    1.376
C5:N6    1.326
N6:C7    1.338
C7:C8    1.383
C8-S9    1.759
S9-C10   1.766
S9=O11   1.431
S9=O12   1.432
C8:C13   1.398
C13:C14  1.365
C14-F15  1.341
C14:C5   1.409

angle      value (degrees)
C1-C2-O3   123.2
C1-C2-N4   119.6
O3-C2-N4   117.1
C2-N4-C5   132.2
N4-C5-N6   121.5
N4-C5-C14  117.3
N6-C5-C14  121.2
C5-N6-C7   118.3
N6-C7-C8   123.2
C7-C8-S9   120.5
C7-C8-C13  119.4
S9-C8-C13  120.1
C8-S9-C10  103.7
C8-S9-O11  107.7